# Enthalpies of isomers, computed (gas phase, 298.15 K)

## C8H14N2 (±0.02 eV)

isomer                    relative enthalpy (eV)
CC(C)C/C=C/CC=[N+]=[N-]   1.709
C=C/C=C/N[C@@H](C=C)CN    1.288
C=C[C@@H](N)N/C=C/C(=C)C  1.150
CC(C)(C)/C=N/CCC#N        0.000

## C5H7BrOS (±0.008 eV)

isomer                relative enthalpy (eV)
C=C[C@@H](S)O/C=C/Br  0.101
C=C[C@@H](S)O/C=C\Br  0.000

## C5H9NO3 (±0.018 eV)

isomer                  relative enthalpy (eV)
C=CCOC(=O)[C@@H](N)O    1.209
C=C[C@@H](N)C(=O)OCO    1.130
C[C@@H](N)C(=O)OCC=O    0.861
CCOC(=O)[C@@H](N)C=O    0.807
COC(=O)[C@@H](N)C(C)=O  0.644
O=C(O)N1CC[C@@H](O)C1   0.000